## Computed geometry of COCC(=O)C(=O)SC, C5H8O3S (gas phase, Å, at the energy minimum)

Rotational constants (GHz): 3.752, 0.676, 0.600

17
COCC(=O)C(=O)SC
C -1.26 -0.67 2.95
O -1.15 -1.61 1.90
C -0.18 -1.27 0.97
C -0.61 -0.16 0.03
O -1.66 0.42 0.09
C 0.42 0.22 -1.04
O 1.49 -0.34 -1.11
S -0.14 1.49 -2.11
C 1.33 1.57 -3.14
H -2.02 -1.05 3.63
H -0.31 -0.58 3.48
H -1.57 0.31 2.58
H 0.77 -0.98 1.44
H 0.03 -2.15 0.36
H 2.20 1.85 -2.54
H 1.51 0.61 -3.61
H 1.14 2.33 -3.89